Conformers, computed (gas phase, atoms numbered as in the SMILES, hydrogens last, ±0.4 kJ/mol)

C[Si](C)(C)[C@@H]1SN[C@H](Cc2ccncn2)[C@@H]1S(C)(=O)=O:

conformer  shape                                                                                                           energy above the lowest (kJ/mol)
1          C1-Si2-C5-S6 -56°; N7-C8-C9-C10 171°; C8-C9-C10-C11 -176°; C8-C16-S17-C18 81°; hydrogen bond N7-H···O20 2.21 Å  0.0
2          C1-Si2-C5-S6 60°; N7-C8-C9-C10 173°; C8-C9-C10-C11 137°; C8-C16-S17-C18 -62°                                    2.8
3          C1-Si2-C5-S6 52°; N7-C8-C9-C10 71°; C8-C9-C10-C11 170°; C8-C16-S17-C18 -60°; hydrogen bond N7-H···N15 2.27 Å    3.9
4          C1-Si2-C5-S6 -179°; N7-C8-C9-C10 160°; C8-C9-C10-C11 -71°; C8-C16-S17-C18 91°; hydrogen bond N7-H···O19 2.13 Å  4.6
5          C1-Si2-C5-S6 -65°; N7-C8-C9-C10 170°; C8-C9-C10-C11 121°; C8-C16-S17-C18 -60°                                   5.3

C[Si](C)(C)[C@@H]1SN[C@H](Cc2ccncn2)[C@H]1S(C)(=O)=O:

conformer  shape                                                                                                            energy above the lowest (kJ/mol)
1          C1-Si2-C5-S6 66°; N7-C8-C9-C10 178°; C8-C9-C10-C11 147°; C8-C16-S17-C18 -73°                                     0.0
2          C1-Si2-C5-S6 66°; N7-C8-C9-C10 178°; C8-C9-C10-C11 152°; C8-C16-S17-C18 -72°                                     0.1
3          C1-Si2-C5-S6 57°; N7-C8-C9-C10 -74°; C8-C9-C10-C11 -116°; C8-C16-S17-C18 -178°; hydrogen bond N7-H···N15 2.27 Å  7.2
4          C1-Si2-C5-S6 56°; N7-C8-C9-C10 -71°; C8-C9-C10-C11 -148°; C8-C16-S17-C18 -98°; hydrogen bond N7-H···N15 2.23 Å   18.3

C[Si](C)(C)[C@@H]1c2c(cccc2S(N)(=O)=O)[C@@H]1/N=N/c1ncsn1:

conformer  shape                                                                                                      energy above the lowest (kJ/mol)
1          C1-Si2-C5-C6 31°; C10-C11-S12-N13 -135°; C11-S12-N13-H37 -125°; C7-C16-N17-N18 120°; N17-N18-C19-N20 -20°  0.0
2          C1-Si2-C5-C6 152°; C10-C11-S12-N13 101°; C11-S12-N13-H37 -117°; C7-C16-N17-N18 122°; N17-N18-C19-N20 -15°  1.9
3          C1-Si2-C5-C6 -91°; C10-C11-S12-N13 101°; C11-S12-N13-H37 -114°; C7-C16-N17-N18 119°; N17-N18-C19-N20 147°  2.7
4          C1-Si2-C5-C6 155°; C10-C11-S12-N13 -25°; C11-S12-N13-H37 129°; C7-C16-N17-N18 120°; N17-N18-C19-N20 -22°   3.8
5          C1-Si2-C5-C6 -87°; C10-C11-S12-N13 -25°; C11-S12-N13-H37 -104°; C7-C16-N17-N18 123°; N17-N18-C19-N20 150°  4.5

C[Si](C)(C)/C=C/[C@@]1(OC(F)(F)F)[C@@H](Cl)[C@@H]1Br:

conformer  shape                                                                       energy above the lowest (kJ/mol)
1          C1-Si2-C5-C6 123°; C5-C6-C7-O8 125°; C6-C7-O8-C9 -56°; C7-O8-C9-F10 81°     0.0
2          C1-Si2-C5-C6 -121°; C5-C6-C7-O8 -14°; C6-C7-O8-C9 -71°; C7-O8-C9-F10 -131°  3.3
3          C1-Si2-C5-C6 121°; C5-C6-C7-O8 103°; C6-C7-O8-C9 64°; C7-O8-C9-F10 -72°     3.8
4          C1-Si2-C5-C6 -121°; C5-C6-C7-O8 99°; C6-C7-O8-C9 70°; C7-O8-C9-F10 56°      3.9